Bonds broken and formed, computed (gas phase, 298.15 K, bond dissociation enthalpies in kcal/mol, from a machine-learned potential, ±0.4 kcal/mol)

CCC(Cl)CCl + CCl (chloromethane) -> CCC(Cl)CC + ClCl (chlorine): ΔH 20.1 kcal/mol
  broken: C-Cl in CCC(Cl)CCl 84.0, C-Cl in CCl (chloromethane) 83.6
  formed: C-C in CCC(Cl)CC 89.7, Cl-Cl in ClCl (chlorine) 57.8

CCC(Cl)CO + S (hydrogen sulfide) -> OCC(S)Cl + CC (ethane): ΔH 6.9 kcal/mol
  broken: C-C in CCC(Cl)CO 89.8, S-H in S (hydrogen sulfide) 90.9
  formed: C-S in OCC(S)Cl 72.8, C-H in CC (ethane) 101.0

CCC(Cl)COC + [H][H] (hydrogen) -> C (methane) + CCC(Cl)CO: ΔH -23.4 kcal/mol
  broken: C-O in CCC(Cl)COC 83.5, H-H in [H][H] (hydrogen) 104.1
  formed: C-H in C (methane) 104.7, O-H in CCC(Cl)CO 106.3